Computed conformers (gas phase, atoms numbered as in the SMILES, hydrogens last, machine-learned potential, ±0.1 kcal/mol)

CNN[C@@]12C[C@@H](Cl)CC[C@H]1[C@@](O)(C(C)=O)CN[C@H]2OC

| conformer | shape | ΔE (kcal/mol) |
| --- | --- | --- |
| 1 | C1-N2-N3-C4 -172°; N2-N3-C4-C5 45°; C10-C11-O12-H34 96°; C10-C11-C13-C14 99°; N17-C18-O19-C20 -68°; N3 on C4 axial; C18 on C4 equatorial; Cl7 on C6 axial; C11 on C10 equatorial; N3 on C4 axial; C5 on C4 equatorial; C9 on C10 equatorial; O12 on C11 equatorial; C13 on C11 axial; O19 on C18 equatorial; hydrogen bond N2-H···O19 2.13 Å; hydrogen bond O12-H···O15 2.00 Å | 0.00 |
| 2 | C1-N2-N3-C4 -167°; N2-N3-C4-C5 95°; C10-C11-O12-H34 89°; C10-C11-C13-C14 112°; N17-C18-O19-C20 -66°; N3 on C4 axial; C18 on C4 equatorial; Cl7 on C6 axial; C11 on C10 equatorial; N3 on C4 axial; C5 on C4 equatorial; C9 on C10 equatorial; O12 on C11 equatorial; C13 on C11 axial; O19 on C18 equatorial; hydrogen bond N2-H···O19 2.23 Å; hydrogen bond O12-H···O15 2.09 Å | 0.37 |
| 3 | C1-N2-N3-C4 -153°; N2-N3-C4-C5 -39°; C10-C11-O12-H34 87°; C10-C11-C13-C14 113°; N17-C18-O19-C20 -72°; hydrogen bond N3-H···O19 2.23 Å; hydrogen bond O12-H···O15 2.12 Å | 5.55 |
| 4 | C1-N2-N3-C4 179°; N2-N3-C4-C5 49°; C10-C11-O12-H34 89°; C10-C11-C13-C14 112°; N17-C18-O19-C20 -76°; hydrogen bond N2-H···O19 2.10 Å; hydrogen bond O12-H···O15 2.11 Å | 7.92 |

COC(=O)c1ccccc1[C@@H](C)COC(F)(F)F

| conformer | shape | ΔE (kcal/mol) |
| --- | --- | --- |
| 1 | C1-O2-C3-O4 2°; O2-C3-C5-C6 -39°; C9-C10-C11-C12 -30°; C10-C11-C13-O14 64°; C11-C13-O14-C15 -165° | 0.00 |
| 2 | C1-O2-C3-O4 2°; O2-C3-C5-C6 26°; C9-C10-C11-C12 -33°; C10-C11-C13-O14 -176°; C11-C13-O14-C15 -86° | 0.13 |
| 3 | C1-O2-C3-O4 -1°; O2-C3-C5-C6 -30°; C9-C10-C11-C12 -80°; C10-C11-C13-O14 169°; C11-C13-O14-C15 -177° | 0.30 |
| 4 | C1-O2-C3-O4 -2°; O2-C3-C5-C6 -35°; C9-C10-C11-C12 128°; C10-C11-C13-O14 62°; C11-C13-O14-C15 -168° | 1.31 |

CO[C@@](O)(CC(F)F)Oc1ccccc1

| conformer | shape | ΔE (kcal/mol) |
| --- | --- | --- |
| 1 | C1-O2-C3-O4 57°; O2-C3-O4-H19 177°; O2-C3-C5-C6 168°; C3-C5-C6-F7 174°; O2-C3-O9-C10 -64° | 0.00 |
| 2 | C1-O2-C3-O4 -59°; O2-C3-O4-H19 -55°; O2-C3-C5-C6 57°; C3-C5-C6-F7 165°; O2-C3-O9-C10 64° | 1.29 |
| 3 | C1-O2-C3-O4 60°; O2-C3-O4-H19 -135°; O2-C3-C5-C6 -60°; C3-C5-C6-F7 -158°; O2-C3-O9-C10 -68° | 1.60 |
| 4 | C1-O2-C3-O4 176°; O2-C3-O4-H19 -47°; O2-C3-C5-C6 -168°; C3-C5-C6-F7 -75°; O2-C3-O9-C10 77° | 1.69 |
| 5 | C1-O2-C3-O4 175°; O2-C3-O4-H19 -47°; O2-C3-C5-C6 -170°; C3-C5-C6-F7 87°; O2-C3-O9-C10 75° | 2.29 |

CC(=O)c1cc(C(=O)N(C(=O)O)C(C)(C)C)ccc1S(C)(=O)=O

| conformer | shape | ΔE (kcal/mol) |
| --- | --- | --- |
| 1 | C1-C2-C4-C5 69°; C5-C6-C7-O8 -20°; C6-C7-N9-C10 -71°; C7-N9-C10-O11 -169°; N9-C10-O12-H28 -180° | 0.00 |
| 2 | C1-C2-C4-C5 71°; C5-C6-C7-O8 -160°; C6-C7-N9-C10 72°; C7-N9-C10-O11 169°; N9-C10-O12-H28 -180° | 0.12 |
| 3 | C1-C2-C4-C5 69°; C5-C6-C7-O8 -20°; C6-C7-N9-C10 -68°; C7-N9-C10-O11 8°; N9-C10-O12-H28 178° | 1.38 |
| 4 | C1-C2-C4-C5 70°; C5-C6-C7-O8 -157°; C6-C7-N9-C10 69°; C7-N9-C10-O11 -8°; N9-C10-O12-H28 -179° | 1.56 |

C=C/C=C/C(=O)OCC(=C)C

| conformer | shape | ΔE (kcal/mol) |
| --- | --- | --- |
| 1 | C1-C2-C3-C4 -180°; C3-C4-C5-O6 0°; C4-C5-O7-C8 179°; C5-O7-C8-C9 177°; O7-C8-C9-C10 122° | 0.00 |
| 2 | C1-C2-C3-C4 -180°; C3-C4-C5-O6 0°; C4-C5-O7-C8 180°; C5-O7-C8-C9 -180°; O7-C8-C9-C10 0° | 0.21 |
| 3 | C1-C2-C3-C4 180°; C3-C4-C5-O6 0°; C4-C5-O7-C8 -178°; C5-O7-C8-C9 89°; O7-C8-C9-C10 -118° | 0.34 |
| 4 | C1-C2-C3-C4 -180°; C3-C4-C5-O6 180°; C4-C5-O7-C8 -179°; C5-O7-C8-C9 174°; O7-C8-C9-C10 125° | 0.51 |
| 5 | C1-C2-C3-C4 -179°; C3-C4-C5-O6 -177°; C4-C5-O7-C8 -179°; C5-O7-C8-C9 -178°; O7-C8-C9-C10 3° | 0.79 |

C=C/C=C\C(=O)OCC(=C)C

| conformer | shape | ΔE (kcal/mol) |
| --- | --- | --- |
| 1 | C1-C2-C3-C4 -180°; C3-C4-C5-O6 1°; C4-C5-O7-C8 -179°; C5-O7-C8-C9 -178°; O7-C8-C9-C10 -122° | 0.00 |
| 2 | C1-C2-C3-C4 180°; C3-C4-C5-O6 2°; C4-C5-O7-C8 180°; C5-O7-C8-C9 -100°; O7-C8-C9-C10 -122° | 0.14 |
| 3 | C1-C2-C3-C4 -180°; C3-C4-C5-O6 0°; C4-C5-O7-C8 180°; C5-O7-C8-C9 -179°; O7-C8-C9-C10 -1° | 0.22 |
| 4 | C1-C2-C3-C4 180°; C3-C4-C5-O6 4°; C4-C5-O7-C8 177°; C5-O7-C8-C9 -86°; O7-C8-C9-C10 119° | 0.35 |